Calculated heats of reaction (gas phase, 298.15 K, ±0.8 kcal/mol)

reaction: heat of reaction (kcal/mol)
CS(=O)(=O)C1CCC(C(F)(F)F)C1 + ClCl (chlorine) → CS(=O)(=O)C1CCC(Cl)(C(F)(F)F)C1 + Cl (hydrogen chloride): -27.5
CS(=O)(=O)C1CCC(C(F)(F)F)C1 + ClCl (chlorine) → CS(=O)(=O)C1CCC(C(F)(F)F)C1Cl + Cl (hydrogen chloride): -27.6
CS(=O)(=O)C1CCC(C(F)(F)F)C1 + C (methane) → CC1CCC(S(C)(=O)=O)C1 + FC(F)F (fluoroform): 8.8